# Computed effects of one substituent (gas phase, 298.15 K, ±0.5 kcal/mol)

## Bond dissociation enthalpy

| substituent | molecule | product | bond dissociation enthalpy (kcal/mol) |
| --- | --- | --- | --- |
| acetyl | CC(=O)C1CCN(C(=O)O)CC1 | CC(=O)C1[CH]CN(C(=O)O)CC1 + [H] | 100.3 |
| benzyl | O=C(O)N1CCC(Cc2ccccc2)CC1 | O=C(O)N1C[CH]C(Cc2ccccc2)CC1 + [H] | 100.8 |
| fluoro | O=C(O)N1CCC(F)CC1 | O=C(O)N1C[CH]C(F)CC1 + [H] | 101.8 |
| methylthio | CSC1CCN(C(=O)O)CC1 | CSC1[CH]CN(C(=O)O)CC1 + [H] | 99.5 |
| chloro | O=C(O)N1CCC(Cl)CC1 | O=C(O)N1C[CH]C(Cl)CC1 + [H] | 99.5 |
| cyano | N#CC1CCN(C(=O)O)CC1 | N#CC1[CH]CN(C(=O)O)CC1 + [H] | 102.1 |
| hydroxy | O=C(O)N1CCC(O)CC1 | O=C(O)N1C[CH]C(O)CC1 + [H] | 101.2 |
| carboxy | O=C(O)C1CCN(C(=O)O)CC1 | O=C(O)C1[CH]CN(C(=O)O)CC1 + [H] | 101.3 |
| tert-butyl | CC(C)(C)C1CCN(C(=O)O)CC1 | CC(C)(C)C1[CH]CN(C(=O)O)CC1 + [H] | 99.9 |
| ethyl | CCC1CCN(C(=O)O)CC1 | CCC1[CH]CN(C(=O)O)CC1 + [H] | 100.6 |
| H | O=C(O)N1CCCCC1 | O=C(O)N1C[CH]CCC1 + [H] | 100.5 |
| dimethylamino | CN(C)C1CCN(C(=O)O)CC1 | CN(C)C1[CH]CN(C(=O)O)CC1 + [H] | 100.6 |
| methoxy | COC1CCN(C(=O)O)CC1 | COC1[CH]CN(C(=O)O)CC1 + [H] | 101.4 |
| phenyl | O=C(O)N1CCC(c2ccccc2)CC1 | O=C(O)N1C[CH]C(c2ccccc2)CC1 + [H] | 100.4 |
| methyl | CC1CCN(C(=O)O)CC1 | CC1[CH]CN(C(=O)O)CC1 + [H] | 100.8 |
| cyclopropyl | O=C(O)N1CCC(C2CC2)CC1 | O=C(O)N1C[CH]C(C2CC2)CC1 + [H] | 100.8 |
| ethynyl | C#CC1CCN(C(=O)O)CC1 | C#CC1[CH]CN(C(=O)O)CC1 + [H] | 101.8 |
| methylsulfonyl | CS(=O)(=O)C1CCN(C(=O)O)CC1 | CS(=O)(=O)C1[CH]CN(C(=O)O)CC1 + [H] | 99.2 |
| aminomethyl | NCC1CCN(C(=O)O)CC1 | NCC1[CH]CN(C(=O)O)CC1 + [H] | 100.6 |
| bromo | O=C(O)N1CCC(Br)CC1 | O=C(O)N1C[CH]C(Br)CC1 + [H] | 97.6 |
| nitro | O=C(O)N1CCC([N+](=O)[O-])CC1 | O=C(O)N1C[CH]C([N+](=O)[O-])CC1 + [H] | 100.6 |
| isopropyl | CC(C)C1CCN(C(=O)O)CC1 | CC(C)C1[CH]CN(C(=O)O)CC1 + [H] | 100.4 |
| carbamoyl | NC(=O)C1CCN(C(=O)O)CC1 | NC(=O)C1[CH]CN(C(=O)O)CC1 + [H] | 100.2 |
| trifluoromethyl | O=C(O)N1CCC(C(F)(F)F)CC1 | O=C(O)N1C[CH]C(C(F)(F)F)CC1 + [H] | 101.6 |
| hydroxymethyl | O=C(O)N1CCC(CO)CC1 | O=C(O)N1C[CH]C(CO)CC1 + [H] | 100.7 |
| mercapto | O=C(O)N1CCC(S)CC1 | O=C(O)N1C[CH]C(S)CC1 + [H] | 100.2 |
| vinyl | C=CC1CCN(C(=O)O)CC1 | C=CC1[CH]CN(C(=O)O)CC1 + [H] | 100.9 |
| amino | NC1CCN(C(=O)O)CC1 | NC1[CH]CN(C(=O)O)CC1 + [H] | 101.0 |
| formyl | O=CC1CCN(C(=O)O)CC1 | O=CC1[CH]CN(C(=O)O)CC1 + [H] | 101.0 |
| acetoxy | CC(=O)OC1CCN(C(=O)O)CC1 | CC(=O)OC1[CH]CN(C(=O)O)CC1 + [H] | 101.3 |
| methoxycarbonyl | COC(=O)C1CCN(C(=O)O)CC1 | COC(=O)C1[CH]CN(C(=O)O)CC1 + [H] | 101.2 |
| acetamido | CC(=O)NC1CCN(C(=O)O)CC1 | CC(=O)NC1[CH]CN(C(=O)O)CC1 + [H] | 101.2 |

| substituent | molecule | product | bond dissociation enthalpy (kcal/mol) |
| --- | --- | --- | --- |
| dimethylphosphino | CP(C)COC(=O)CF | [CH2]P(C)C + [O]C(=O)CF | 84.6 |
| ethyl | CCCOC(=O)CF | [CH2]CC + [O]C(=O)CF | 91.8 |
| methoxy | COCOC(=O)CF | [CH2]OC + [O]C(=O)CF | 91.7 |
| methylsulfonyl | CS(=O)(=O)COC(=O)CF | [CH2]S(C)(=O)=O + [O]C(=O)CF | 88.8 |
| ethynyl | C#CCOC(=O)CF | C#C[CH2] + [O]C(=O)CF | 76.2 |
| hydroxy | O=C(CF)OCO | [O]C(=O)CF + [CH2]O | 94.7 |
| aminomethyl | NCCOC(=O)CF | [CH2]CN + [O]C(=O)CF | 92.5 |
| methylthio | CSCOC(=O)CF | [CH2]SC + [O]C(=O)CF | 82.8 |
| isopropyl | CC(C)COC(=O)CF | [CH2]C(C)C + [O]C(=O)CF | 92.2 |
| methoxycarbonyl | COC(=O)COC(=O)CF | [CH2]C(=O)OC + [O]C(=O)CF | 85.0 |
| acetoxy | CC(=O)OCOC(=O)CF | [CH2]OC(C)=O + [O]C(=O)CF | 91.7 |
| vinyl | C=CCOC(=O)CF | [CH2]C=C + [O]C(=O)CF | 75.8 |
| hydroxymethyl | O=C(CF)OCCO | [O]C(=O)CF + [CH2]CO | 92.3 |
| mercapto | O=C(CF)OCS | [O]C(=O)CF + [CH2]S | 84.9 |
| dimethylamino | CN(C)COC(=O)CF | [CH2]N(C)C + [O]C(=O)CF | 87.5 |
| phenyl | O=C(CF)OCc1ccccc1 | [O]C(=O)CF + [CH2]c1ccccc1 | 78.6 |
| trifluoromethyl | O=C(CF)OCC(F)(F)F | [O]C(=O)CF + [CH2]C(F)(F)F | 89.1 |
| acetyl | CC(=O)COC(=O)CF | [CH2]C(C)=O + [O]C(=O)CF | 84.0 |
| H | COC(=O)CF | [CH3] + [O]C(=O)CF | 89.5 |
| cyano | N#CCOC(=O)CF | [CH2]C#N + [O]C(=O)CF | 77.5 |
| chloro | O=C(CF)OCCl | [O]C(=O)CF + [CH2]Cl | 87.1 |
| benzyl | O=C(CF)OCCc1ccccc1 | [O]C(=O)CF + [CH2]Cc1ccccc1 | 92.4 |
| formyl | O=CCOC(=O)CF | [CH2]C=O + [O]C(=O)CF | 81.7 |
| amino | NCOC(=O)CF | [CH2]N + [O]C(=O)CF | 89.3 |
| 4-fluorophenyl | O=C(CF)OCc1ccc(F)cc1 | [O]C(=O)CF + [CH2]c1ccc(F)cc1 | 78.7 |
| acetamido | CC(=O)NCOC(=O)CF | [CH2]NC(C)=O + [O]C(=O)CF | 88.5 |
| fluoro | O=C(CF)OCF | [O]C(=O)CF + [CH2]F | 95.4 |
| bromo | O=C(CF)OCBr | [O]C(=O)CF + [CH2]Br | 87.6 |
| tert-butyl | CC(C)(C)COC(=O)CF | [CH2]C(C)(C)C + [O]C(=O)CF | 92.9 |
| carboxy | O=C(O)COC(=O)CF | [CH2]C(=O)O + [O]C(=O)CF | 84.6 |
| cyclopropyl | O=C(CF)OCC1CC1 | [O]C(=O)CF + [CH2]C1CC1 | 89.2 |
| methyl | CCOC(=O)CF | [CH2]C + [O]C(=O)CF | 91.5 |
| nitro | O=C(CF)OC[N+](=O)[O-] | [O]C(=O)CF + [CH2][N+](=O)[O-] | 88.6 |
| carbamoyl | NC(=O)COC(=O)CF | [CH2]C(N)=O + [O]C(=O)CF | 87.1 |

## Proton affinity

| substituent | molecule | product | proton affinity (kcal/mol) |
| --- | --- | --- | --- |
| trifluoromethyl | CS(=O)(=O)c1ccnc(C(F)(F)F)c1 | CS(=O)(=O)c1cc[nH+]c(C(F)(F)F)c1 | 204.8 |
| bromo | CS(=O)(=O)c1ccnc(Br)c1 | CS(=O)(=O)c1cc[nH+]c(Br)c1 | 209.5 |
| vinyl | C=Cc1cc(S(C)(=O)=O)ccn1 | C=Cc1cc(S(C)(=O)=O)cc[nH+]1 | 217.6 |
| benzyl | CS(=O)(=O)c1ccnc(Cc2ccccc2)c1 | CS(=O)(=O)c1cc[nH+]c(Cc2ccccc2)c1 | 223.9 |
| hydroxymethyl | CS(=O)(=O)c1ccnc(CO)c1 | CS(=O)(=O)c1cc[nH+]c(CO)c1 | 220.4 |
| methoxy | COc1cc(S(C)(=O)=O)ccn1 | COc1cc(S(C)(=O)=O)cc[nH+]1 | 215.9 |
| methylthio | CSc1cc(S(C)(=O)=O)ccn1 | CSc1cc(S(C)(=O)=O)cc[nH+]1 | 217.0 |
| ethynyl | C#Cc1cc(S(C)(=O)=O)ccn1 | C#Cc1cc(S(C)(=O)=O)cc[nH+]1 | 215.1 |
| methylsulfonyl | CS(=O)(=O)c1ccnc(S(C)(=O)=O)c1 | CS(=O)(=O)c1cc[nH+]c(S(C)(=O)=O)c1 | 209.0 |
| formyl | CS(=O)(=O)c1ccnc(C=O)c1 | CS(=O)(=O)c1cc[nH+]c(C=O)c1 | 210.8 |
| nitro | CS(=O)(=O)c1ccnc([N+](=O)[O-])c1 | CS(=O)(=O)c1cc[nH+]c([N+](=O)[O-])c1 | 202.0 |
| H | CS(=O)(=O)c1ccncc1 | CS(=O)(=O)c1cc[nH+]cc1 | 213.9 |
| fluoro | CS(=O)(=O)c1ccnc(F)c1 | CS(=O)(=O)c1cc[nH+]c(F)c1 | 203.9 |
| ethyl | CCc1cc(S(C)(=O)=O)ccn1 | CCc1cc(S(C)(=O)=O)cc[nH+]1 | 219.6 |
| cyano | CS(=O)(=O)c1ccnc(C#N)c1 | CS(=O)(=O)c1cc[nH+]c(C#N)c1 | 201.6 |
| acetyl | CC(=O)c1cc(S(C)(=O)=O)ccn1 | CC(=O)c1cc(S(C)(=O)=O)cc[nH+]1 | 215.1 |
| acetoxy | CC(=O)Oc1cc(S(C)(=O)=O)ccn1 | CC(=O)Oc1cc(S(C)(=O)=O)cc[nH+]1 | 217.1 |
| cyclopropyl | CS(=O)(=O)c1ccnc(C2CC2)c1 | CS(=O)(=O)c1cc[nH+]c(C2CC2)c1 | 219.9 |
| carboxy | CS(=O)(=O)c1ccnc(C(=O)O)c1 | CS(=O)(=O)c1cc[nH+]c(C(=O)O)c1 | 211.9 |
| carbamoyl | CS(=O)(=O)c1ccnc(C(N)=O)c1 | CS(=O)(=O)c1cc[nH+]c(C(N)=O)c1 | 213.4 |
| amino | CS(=O)(=O)c1ccnc(N)c1 | CS(=O)(=O)c1cc[nH+]c(N)c1 | 218.6 |
| chloro | CS(=O)(=O)c1ccnc(Cl)c1 | CS(=O)(=O)c1cc[nH+]c(Cl)c1 | 208.4 |
| tert-butyl | CC(C)(C)c1cc(S(C)(=O)=O)ccn1 | CC(C)(C)c1cc(S(C)(=O)=O)cc[nH+]1 | 221.6 |
| aminomethyl | CS(=O)(=O)c1ccnc(CN)c1 | CS(=O)(=O)c1cc[nH+]c(CN)c1 | 226.2 |
| isopropyl | CC(C)c1cc(S(C)(=O)=O)ccn1 | CC(C)c1cc(S(C)(=O)=O)cc[nH+]1 | 220.0 |
| dimethylamino | CN(C)c1cc(S(C)(=O)=O)ccn1 | CN(C)c1cc(S(C)(=O)=O)cc[nH+]1 | 225.3 |
| acetamido | CC(=O)Nc1cc(S(C)(=O)=O)ccn1 | CC(=O)Nc1cc(S(C)(=O)=O)cc[nH+]1 | 222.5 |
| mercapto | CS(=O)(=O)c1ccnc(S)c1 | CS(=O)(=O)c1cc[nH+]c(S)c1 | 212.7 |
| methoxycarbonyl | COC(=O)c1cc(S(C)(=O)=O)ccn1 | COC(=O)c1cc(S(C)(=O)=O)cc[nH+]1 | 218.2 |
| hydroxy | CS(=O)(=O)c1ccnc(O)c1 | CS(=O)(=O)c1cc[nH+]c(O)c1 | 210.8 |
| phenyl | CS(=O)(=O)c1ccnc(-c2ccccc2)c1 | CS(=O)(=O)c1cc[nH+]c(-c2ccccc2)c1 | 221.0 |